Geometry, computed (gas phase, Å, at the energy minimum):

**NC(=O)[C@@H]1C(=O)NC(=O)[C@@H]1N, C5H7N3O3**

18
NC(=O)[C@@H]1C(=O)NC(=O)[C@@H]1N C5H7N3O3
H -0.0259 -0.3292 -2.7092
C 0.2914 0.0220 1.2116
O -1.5624 0.0262 2.8087
H 0.5507 -1.6832 -0.0788
C -1.1433 -0.1506 1.6963
O 2.3527 0.3705 -0.7580
C -1.1949 -0.6324 -0.5710
N -1.9152 -0.4753 0.5902
C 0.2755 -0.6281 -0.1757
N 0.9085 -0.0537 -2.4516
C 1.2739 -0.0323 -1.1587
O -1.6751 -0.7932 -1.6688
H 1.4269 1.6427 0.7828
H 0.9795 -0.4791 1.8942
H 1.5429 0.3344 -3.1255
N 0.4818 1.4618 1.0980
H -2.9225 -0.4919 0.6103
H 0.3554 1.8913 2.0053

Rotational constants (GHz): 1.824, 1.004, 0.699

**CO[P@@](=O)(O)OCC(=O)O, C3H7O6P**

17
CO[P@@](=O)(O)OCC(=O)O C3H7O6P
O -2.2932 -0.0975 -0.3919
H 1.7952 1.5593 -0.6684
H -3.9323 1.0369 -0.0363
C -2.9081 0.9887 0.3146
H 4.0940 -0.9276 0.0235
C 1.3708 0.7069 -0.1444
H 1.2795 0.9430 0.9169
H -2.3947 1.9201 0.0837
C 2.3100 -0.4688 -0.2710
H 0.1514 -2.1529 -0.8174
O 3.5516 -0.1308 0.0853
O 1.9998 -1.5783 -0.6263
H -2.8801 0.8027 1.3848
P -0.8742 -0.5615 0.0664
O -0.7837 -1.9203 -0.7004
O 0.1149 0.4284 -0.7177
O -0.6011 -0.5484 1.4987

Rotational constants (GHz): 2.682, 0.727, 0.661

**CP(C)[C@@]1(Cl)[C@@H](C(=O)O)[C@@H]2[C@H]3CCS[C@@]231, C10H14ClO2PS**

29
CP(C)[C@@]1(Cl)[C@@H](C(=O)O)[C@@H]2[C@H]3CCS[C@@]231 C10H14ClO2PS
C 0.5782 -1.4175 1.5180
C -1.5158 -1.4617 2.7847
C -2.3863 0.8463 -1.5747
H -0.5979 1.9584 -3.7132
C -0.1308 1.1435 -3.1593
C -0.0041 -1.6539 2.9006
O 2.7558 1.3728 -1.7950
H 1.5871 0.5573 2.0219
H -1.9881 -2.3135 2.2976
H 0.3973 -0.9320 3.6123
C 1.6262 -0.0371 -0.2175
C 0.1021 -0.1958 -0.6332
Cl -0.2174 -1.6958 -1.5922
H 0.9477 1.2289 -3.2612
C -0.2346 -0.3447 0.8431
H 0.2401 -2.6528 3.2607
C 1.2229 -0.0974 1.2462
H 2.2216 -0.8779 -0.5724
S -1.7230 0.0162 1.7400
H -2.8618 1.5955 -2.2085
H -2.8876 0.8406 -0.6110
H -1.9986 -1.2814 3.7429
H -2.4863 -0.1321 -2.0439
P -0.6289 1.3367 -1.4075
H 0.8780 -2.2836 0.9395
H 2.8453 2.9149 -0.1359
C 2.3112 1.2196 -0.6863
H -0.4667 0.1926 -3.5701
O 2.4147 2.1538 0.2745

Rotational constants (GHz): 0.614, 0.398, 0.330

**CP(C)[C@@]1(Cl)[C@@H](C(=O)O)[C@H]2[C@@H]3CCS[C@]231, C10H14ClO2PS**

29
CP(C)[C@@]1(Cl)[C@@H](C(=O)O)[C@H]2[C@@H]3CCS[C@]231 C10H14ClO2PS
H 1.2842 3.2644 2.1126
O 2.2455 0.2202 -2.4089
P 0.7321 1.1461 1.1353
H 0.6735 -3.6633 -0.4639
C -0.9029 -0.6885 -0.3348
S -2.1906 -1.5957 0.4760
H -0.4360 -0.4047 2.6026
O 1.7282 2.3053 -1.7704
C 1.4365 1.0063 -1.9970
H 1.2661 -1.3015 -0.4636
H -0.7317 -3.3351 -1.4769
H -0.5469 -2.9977 1.5519
C 0.6413 2.9685 1.2834
H -0.6237 1.3781 -2.3060
C -0.2648 0.6700 2.5967
C -0.0115 0.7111 -1.7033
C 0.2547 -1.5582 -0.7492
C -0.5083 0.7800 -0.2021
C -0.1856 -3.0059 -0.5921
H -1.7361 -3.9525 0.6459
H 2.6674 2.4102 -1.9706
H -0.3742 3.3105 1.4754
H 1.0154 3.4318 0.3735
H 0.3032 0.9345 3.4886
H -0.9493 -1.1953 -2.6339
C -1.1130 -3.0607 0.6225
H -1.2268 1.1816 2.6168
C -0.4465 -0.7429 -1.7921
Cl -2.0004 1.7833 -0.1165

Rotational constants (GHz): 0.585, 0.427, 0.333